Computed reaction enthalpies from bond strengths (gas phase, 298.15 K, bond dissociation enthalpies in kJ/mol, from a machine-learned potential, ±2 kJ/mol):

CC(CCF)OP(=O)(O)O + hydrogen ([H][H]) -> CCC(C)OP(=O)(O)O + hydrogen fluoride (F)
Broken: C-F in CC(CCF)OP(=O)(O)O 477.6, H-H in hydrogen ([H][H]) 435.4
Formed: C-H in CCC(C)OP(=O)(O)O 425.8, F-H in hydrogen fluoride (F) 570.3
ΔH = 913.0 - 996.1 = -83.1 kJ/mol